A distorted molecule, calculated positions (Å), relaxed positions (Å), forces (eV/Å, ±0.009) and work on the way back, half of force times distance (eV). Atoms in the order of the SMILES, hydrogens last

O=[N+]([O-])CCl

Positions:
O1 -1.14 -1.20 1.03
N2 -0.85 -0.29 0.32
O3 -1.72 0.57 -0.22
C4 0.63 0.00 -0.23
Cl5 1.31 1.14 0.77
H6 1.05 -0.83 -0.08
H7 0.34 0.36 -1.38

Relaxed positions:
O1 -0.96 -1.08 1.06
N2 -0.82 -0.21 0.22
O3 -1.71 0.48 -0.26
C4 0.57 0.04 -0.28
Cl5 1.32 1.26 0.73
H6 1.11 -0.89 -0.19
H7 0.48 0.41 -1.29

Forces:
O1 0.45 -0.51 0.59
N2 -2.27 3.81 -3.58
O3 2.72 -2.71 2.02
C4 -6.81 5.58 -3.61
Cl5 0.98 1.67 0.91
H6 3.66 -6.79 0.40
H7 1.28 -1.06 3.28

Work:
O1 0.02
N2 0.30
O3 0.10
C4 0.41
Cl5 0.09
H6 0.29
H7 0.21

Sum of the work: 1.41 eV. Energy above the relaxed shape: 1.46 eV